**Dissociation curves (computed, gas phase, molecules kept rigid in the shapes that they have in contact, zero with the same shapes far apart, ±0.1 kcal/mol)**

**CC/C=C/CBr and acetamide (CC(N)=O), Br···H**

distance (Å): energy (kcal/mol)
2.59: -3.8
2.79: -5.6
2.99: -6.0
3.19: -5.8
3.39: -5.3
3.69: -4.4
3.99: -3.5
4.49: -2.4
4.99: -1.7
5.99: -0.8
6.99: -0.5
8.99: -0.2

**thiophene (c1ccsc1) and fluoroform (FC(F)F), S···H**

2.43: -2.2
2.63: -3.6
2.83: -3.9
3.03: -3.7
3.23: -3.3
3.53: -2.7
3.83: -2.1
4.33: -1.4
4.83: -0.9
5.83: -0.4
6.83: -0.2
8.83: -0.1

**C1=N[C@@H]1C1CC1 and ammonia (N), C···N**

2.74: -1.4
2.94: -3.5
3.14: -4.0
3.34: -3.8
3.54: -3.3
3.84: -2.5
4.14: -1.9
4.64: -1.2
5.14: -0.7
6.14: -0.3
7.14: -0.2
9.14: -0.1

**C#CCCC#C and pyrrole (c1cc[nH]c1), C···N**

2.88: -4.0
3.08: -5.8
3.28: -6.2
3.48: -6.0
3.68: -5.4
3.98: -4.5
4.28: -3.5
4.78: -2.3
5.28: -1.5
6.28: -0.6
7.28: -0.3
9.28: -0.1

**NC(N)=S and thiophene (c1ccsc1), N···S**

3.55: -3.7
3.75: -5.5
3.95: -5.9
4.15: -5.7
4.35: -5.1
4.65: -4.1
4.95: -3.2
5.45: -2.0
5.95: -1.3
6.95: -0.6
7.95: -0.3
9.95: -0.1

**C=CCC=C=O and trimethylamine (CN(C)C), C···N**

2.93: -3.1
3.13: -4.7
3.33: -5.1
3.53: -4.9
3.73: -4.4
4.03: -3.5
4.33: -2.8
4.83: -1.8
5.33: -1.1
6.33: -0.5
7.33: -0.2
9.33: -0.1